## Conformers of Cc1ccc([C@H]2C(=O)N[C@@H]2F)cc1 (computed, gas phase, atoms numbered as in the SMILES, hydrogens last, machine-learned potential, ±0.004 eV)

conformer: shape, ΔE (eV)
1: C4-C5-C6-C7 21°, 0.000
2: C4-C5-C6-C7 32°, 0.001